# Enthalpies of homolysis, calculated (isolated molecules, 298.15 K, machine-learned potential, ±0.02 eV)

## N#CC1CCCCC1C(F)(F)F

bond	radicals formed	enthalpy of homolysis (eV)
C-F	N#CC1CCCCC1[C](F)F + fluorine atom, [F]	5.480
C-C	[C]#N + FC(F)(F)C1[CH]CCCC1	5.106
C-H	N#CC1[CH]CCCC1C(F)(F)F + hydrogen atom, [H]	4.378
C-H	N#CC1CCC[CH]C1C(F)(F)F + hydrogen atom, [H]	4.346
C-H	N#CC1CCCC[C]1C(F)(F)F + hydrogen atom, [H]	4.328
C-H	N#CC1C[CH]CCC1C(F)(F)F + hydrogen atom, [H]	4.328
C-H	N#CC1CC[CH]CC1C(F)(F)F + hydrogen atom, [H]	4.309
C-C	N#CC1[CH]CCCC1 + F[C](F)F	4.281
C-H	N#C[C]1CCCCC1C(F)(F)F + hydrogen atom, [H]	3.975

## C#CCOC(=O)NCC(N)=O

bond	radicals formed	enthalpy of homolysis (eV)
C-H	[C]#CCOC(=O)NCC(N)=O + hydrogen atom, [H]	5.797
C-C	[C]#C + [CH2]OC(=O)NCC(N)=O	5.257
N-H	C#CCOC(=O)NCC([NH])=O + hydrogen atom, [H]	4.932
N-H	C#CCOC(=O)[N]CC(N)=O + hydrogen atom, [H]	4.747
C-N	C#CCO[C]=O + [NH]CC(N)=O	4.387
C-N	C#CCOC(=O)NC[C]=O + amino radical, [NH2]	4.383
C-O	C#CC[O] + NC(=O)CN[C]=O	4.335
C-N	C#CCOC([NH])=O + [CH2]C(N)=O	4.095
C-H	C#C[CH]OC(=O)NCC(N)=O + hydrogen atom, [H]	3.791
C-H	C#CCOC(=O)N[CH]C(N)=O + hydrogen atom, [H]	3.696
C-C	C#CCOC(=O)N[CH2] + N[C]=O	3.569
C-O	C#C[CH2] + NC(=O)CNC([O])=O	3.266